# Isomers, calculated (isolated molecules, 298.15 K, ±0.9 kJ/mol)

## C6H9N3O2

| isomer | enthalpy above the lowest of these (kJ/mol) |
| --- | --- |
| N#C[C@@H]1CCN(C=O)[C@H]1NO | 0.0 |
| N#C[C@@H]1CCN(C=O)[C@@H]1NO | 0.8 |

## C7H8O3

| isomer | enthalpy above the lowest of these (kJ/mol) |
| --- | --- |
| C=C/C=C(/C(C)=O)C(=O)O | 0.0 |
| C=C/C=C(\C(C)=O)C(=O)O | 8.5 |

## C10H18ClN

| isomer | enthalpy above the lowest of these (kJ/mol) |
| --- | --- |
| C[C@@H]1N[C@@H]2CCCCC[C@H](Cl)[C@@H]12 | 0.0 |
| C[C@@H]1N[C@@H]2CCCCC[C@@H](Cl)[C@@H]12 | 2.4 |
| C[C@@H]1N[C@H]2CCCCC[C@@H](Cl)[C@H]12 | 9.1 |
| C[C@@H]1N[C@@H]2CCCCC[C@@H](Cl)[C@H]12 | 15.7 |